**Geometry (calculated, isolated molecules, Å, at the energy minimum)**

41
C14H21FN4O
C -4.137 -1.575 -0.788
H 1.697 0.596 -1.714
C 2.467 0.789 1.651
H 4.108 1.836 2.187
H -2.964 -3.948 -1.451
H 1.035 -2.583 -0.668
H -2.488 -3.728 0.213
N 0.232 0.037 -0.263
C 1.645 2.647 0.183
H 3.364 3.837 0.695
C 2.371 3.629 1.097
H -0.501 -4.478 -0.915
C -2.781 -1.916 -0.850
O -5.037 -2.565 -0.680
C 2.298 1.276 0.219
H -0.312 0.876 -0.426
H 1.621 3.003 -0.849
H 2.164 -0.680 -0.589
C -0.027 -2.410 -0.496
C -2.329 -3.348 -0.800
H 3.071 3.715 3.145
H 3.020 -0.151 1.640
C -0.860 -3.485 -1.181
H 0.612 2.538 0.522
H -0.191 -2.431 0.585
C 1.610 0.257 -0.671
H 1.475 0.587 2.058
C -1.916 -0.837 -0.937
H -0.751 -3.388 -2.265
C -0.417 -1.030 -1.010
N -2.352 0.437 -0.979
H -5.902 -2.139 -0.649
N -4.592 -0.335 -0.828
H 1.516 2.922 2.944
N 3.155 1.734 2.517
C -3.660 0.616 -0.924
H 1.829 4.576 1.133
C 2.508 3.043 2.499
H -0.152 -0.979 -2.081
H -4.019 1.636 -0.959
F 3.596 1.420 -0.315
SMILES: Oc1ncnc2c1CCC[C@@H]2NC[C@@]1(F)CCCNC1

22
C11H7N3O
C -0.571 -2.101 0.102
N -0.327 1.261 1.700
H -1.914 -2.708 3.151
H 1.426 -0.166 -3.829
C 0.216 1.949 0.741
H -1.400 -0.295 3.434
H -0.329 -2.576 -0.837
C -1.152 -2.798 1.136
C 0.319 0.046 -0.792
C -1.176 -0.814 2.513
C 1.151 2.125 -1.587
C 0.562 1.397 -0.532
C 1.171 0.270 -2.872
O 1.412 3.423 -1.400
H 1.810 3.741 -2.219
H 0.412 2.998 0.927
C -0.281 -0.732 0.255
C -1.456 -2.150 2.346
C -0.582 -0.079 1.469
N 0.629 -0.527 -1.982
N 1.455 1.586 -2.742
H -1.376 -3.849 1.018
SMILES: Oc1ncnc2c1cnc1ccccc12

29
C10H7ClF2N6OS2
C -2.137 0.012 -1.920
C -2.137 -0.485 1.221
C -0.848 1.767 -1.197
N 3.768 -0.258 1.002
H -1.951 -2.194 -1.396
N 1.775 0.041 2.281
N 0.436 0.065 2.077
C 1.484 -0.335 0.108
F -3.570 0.377 2.833
H -0.206 2.343 -0.544
H -1.756 1.175 2.611
Cl 1.023 -0.968 -2.521
N 4.213 -0.520 -0.213
H -1.832 -1.254 1.928
C -1.342 0.473 -0.893
N -1.216 2.281 -2.350
H 4.896 -1.002 -2.270
S -2.188 1.209 -3.134
O 3.943 -1.002 -2.421
S -2.915 -1.541 -2.064
C 0.233 -0.159 0.793
C 2.452 -0.179 1.127
F -3.027 1.697 1.173
C 1.984 -0.645 -1.148
N -1.051 -0.268 0.273
C -2.550 0.740 2.011
C 3.378 -0.714 -1.236
H -3.011 -0.832 0.670
H 2.151 0.176 3.201
SMILES: Oc1nnc2[nH]nc(N(CC(F)F)c3cnsc3S)c2c1Cl

9
C2H3N3O
H 2.315 0.373 -0.741
C -0.680 -0.112 0.212
N 0.494 0.533 0.409
C 1.296 0.062 -0.600
N -0.633 -0.908 -0.811
H 0.707 1.195 1.131
O -1.716 0.105 1.026
N 0.653 -0.793 -1.337
H -2.435 -0.453 0.711
SMILES: Oc1nnc[nH]1

38
C13H17N5O3
C -0.476 -1.534 -1.871
O 0.013 -1.669 -0.619
C 3.047 2.841 1.019
H 0.670 3.951 -0.804
N -1.971 -1.973 0.598
N -3.251 -3.654 1.234
C 0.029 2.075 0.019
H 3.383 1.582 2.694
C -0.578 -1.870 -4.028
H 1.275 0.335 0.075
C -0.826 -1.183 0.369
H 1.350 0.306 2.687
N -4.056 -2.691 0.618
H 4.097 2.942 0.750
H -1.215 -4.607 2.065
H 0.862 -2.873 -2.780
H -1.227 0.182 1.853
N 0.103 -2.224 -2.875
H 3.272 0.718 1.168
H -0.221 1.774 -0.999
O -0.936 -3.774 1.671
H -2.267 -0.484 -4.226
C -0.549 -0.078 1.049
C -1.531 -0.987 -3.625
H -0.320 -2.272 -4.989
H 2.786 3.681 1.674
N -1.459 -0.775 -2.255
C 0.957 3.283 0.008
C 2.829 1.529 1.752
H -3.567 -0.828 -0.282
C -2.041 -3.195 1.195
C 0.590 0.845 0.752
C -3.282 -1.718 0.249
O 2.320 2.953 -0.191
H 0.858 3.844 0.943
H 0.873 1.987 2.580
H -0.910 2.384 0.489
C 1.369 1.179 2.032
SMILES: Oc1nncn1/C(=C/[C@@H]1CCCOCC1)Oc1ncc[nH]1

13
C4H2F3N3O
F -1.622 0.486 1.906
F 0.248 1.465 2.326
N 1.284 -1.418 -1.451
F -1.026 2.215 0.762
H -2.158 -0.457 -1.754
C -0.577 1.109 1.358
N 1.365 -0.100 0.528
C -0.591 -0.311 -0.762
N -0.001 -1.106 -1.630
O -1.873 -0.000 -0.952
C 0.104 0.205 0.349
C 1.904 -0.910 -0.400
H 2.942 -1.177 -0.281
SMILES: Oc1nncnc1C(F)(F)F